## Computed conformers (isolated molecules, atoms numbered as in the SMILES, hydrogens last, machine-learned potential, ±0.4 kJ/mol)

### CO[C@H]1NC[C@]2(OC)[C@@H]1CC[C@]2(C#N)P(C)C

conformer	shape	energy above the lowest (kJ/mol)
1	C1-O2-C3-N4 67°; C5-C6-O7-C8 49°; C11-C12-P15-C16 167°	0.00
2	C1-O2-C3-N4 -59°; C5-C6-O7-C8 47°; C11-C12-P15-C16 167°	5.54
3	C1-O2-C3-N4 172°; C5-C6-O7-C8 47°; C11-C12-P15-C16 167°	10.72
4	C1-O2-C3-N4 67°; C5-C6-O7-C8 47°; C11-C12-P15-C16 56°	15.74
5	C1-O2-C3-N4 66°; C5-C6-O7-C8 -161°; C11-C12-P15-C16 168°	18.12

### CO[C@H]1NC[C@H]2CCCC[C@H]2O1

conformer	shape	energy above the lowest (kJ/mol)
1	C1-O2-C3-N4 169°	0.00
2	C1-O2-C3-N4 175°	0.97
3	C1-O2-C3-N4 -66°	2.56
4	C1-O2-C3-N4 177°	5.82
5	C1-O2-C3-N4 69°	5.97

### CO[C@H]1NC[C@@H]2CCCC[C@@H]2O1

conformer	shape	energy above the lowest (kJ/mol)
1	C1-O2-C3-N4 175°; O2 on C3 axial; C7 on C6 axial; C10 on C11 equatorial; C5 on C6 equatorial; O12 on C11 axial	0.00
2	C1-O2-C3-N4 170°	16.70
3	C1-O2-C3-N4 75°	25.55
4	C1-O2-C3-N4 169°	26.76

### CO[C@H]1NCC[C@H]([C@@H](CNc2ncncc2O)[C@H](O)COCN)S1

conformer	shape	energy above the lowest (kJ/mol)
1	C1-O2-C3-N4 167°; C6-C7-C8-C9 -60°; C7-C8-C9-N10 -94°; C8-C9-N10-C11 -71°; C9-N10-C11-N12 -5°; O2 on C3 axial; C8 on C7 equatorial; hydrogen bond O19-H···N12 1.96 Å	0.00
2	C1-O2-C3-N4 -63°; C6-C7-C8-C9 -61°; C7-C8-C9-N10 -163°; C8-C9-N10-C11 -104°; C9-N10-C11-N12 8°; hydrogen bond O19-H···N12 1.95 Å	31.84
3	C1-O2-C3-N4 168°; C6-C7-C8-C9 44°; C7-C8-C9-N10 -167°; C8-C9-N10-C11 -103°; C9-N10-C11-N12 11°; hydrogen bond O19-H···N12 1.91 Å	38.50
4	C1-O2-C3-N4 63°; C6-C7-C8-C9 53°; C7-C8-C9-N10 49°; C8-C9-N10-C11 -121°; C9-N10-C11-N12 -5°; hydrogen bond N10-H···O19 2.09 Å; hydrogen bond O19-H···O21 2.21 Å	43.40

### CO[C@H]1NCC[C@H](CNO)N1

conformer	shape	energy above the lowest (kJ/mol)
1	C1-O2-C3-N4 64°; C6-C7-C8-N9 177°; C7-C8-N9-O10 -176°; C8-N9-O10-H25 -123°; O2 on C3 axial; C8 on C7 equatorial	0.00
2	C1-O2-C3-N4 65°; C6-C7-C8-N9 -58°; C7-C8-N9-O10 -165°; C8-N9-O10-H25 -125°; O2 on C3 axial; C8 on C7 equatorial	1.43
3	C1-O2-C3-N4 65°; C6-C7-C8-N9 -166°; C7-C8-N9-O10 -47°; C8-N9-O10-H25 -126°; O2 on C3 axial; C8 on C7 equatorial	2.10
4	C1-O2-C3-N4 64°; C6-C7-C8-N9 67°; C7-C8-N9-O10 80°; C8-N9-O10-H25 -124°; O2 on C3 axial; C8 on C7 equatorial	2.57
5	C1-O2-C3-N4 65°; C6-C7-C8-N9 -57°; C7-C8-N9-O10 -64°; C8-N9-O10-H25 45°; O2 on C3 axial; C8 on C7 equatorial; hydrogen bond O10-H···N11 1.97 Å	6.46

### CO[C@H]1NCC[C@@H](CNO)N1

conformer	shape	energy above the lowest (kJ/mol)
1	C1-O2-C3-N4 169°; C6-C7-C8-N9 63°; C7-C8-N9-O10 -94°; C8-N9-O10-H25 129°; O2 on C3 equatorial; C8 on C7 equatorial	0.00
2	C1-O2-C3-N4 69°; C6-C7-C8-N9 -174°; C7-C8-N9-O10 -83°; C8-N9-O10-H25 79°; O2 on C3 equatorial; C8 on C7 equatorial; hydrogen bond O10-H···N11 2.16 Å	0.14
3	C1-O2-C3-N4 71°; C6-C7-C8-N9 57°; C7-C8-N9-O10 64°; C8-N9-O10-H25 -46°; O2 on C3 equatorial; C8 on C7 equatorial; hydrogen bond O10-H···N11 1.98 Å	1.44
4	C1-O2-C3-N4 69°; C6-C7-C8-N9 -58°; C7-C8-N9-O10 -77°; C8-N9-O10-H25 129°; O2 on C3 equatorial; C8 on C7 equatorial	5.23
5	C1-O2-C3-N4 165°; C6-C7-C8-N9 44°; C7-C8-N9-O10 52°; C8-N9-O10-H25 123°; O2 on C3 equatorial; C8 on C7 equatorial; hydrogen bond N11-H···O10 2.24 Å	5.31